## Reaction enthalpies from bond strengths, computed (gas phase, 298.15 K, bond dissociation enthalpies in kJ/mol, from a machine-learned potential, ±1.7 kJ/mol)

[N-]=[N+]=CO + C -> CO + C=[N+]=[N-]
Broken: O-C in [N-]=[N+]=CO 353, C-H in C 438
Formed: O-C in CO 384, C-H in C=[N+]=[N-] 411
ΔH = 791 - 795 = -4 kJ/mol